# Proton affinity by substituent (computed, gas phase, 298.15 K, machine-learned potential, ±0.6 kcal/mol)

| substituent | molecule | product | proton affinity (kcal/mol) |
| --- | --- | --- | --- |
| nitro | CC(C)(C)c1cncc([N+](=O)[O-])c1 | CC(C)(C)c1c[nH+]cc([N+](=O)[O-])c1 | 215.4 |
| chloro | CC(C)(C)c1cncc(Cl)c1 | CC(C)(C)c1c[nH+]cc(Cl)c1 | 222.9 |
| acetyl | CC(=O)c1cncc(C(C)(C)C)c1 | CC(=O)c1c[nH+]cc(C(C)(C)C)c1 | 225.3 |
| mercapto | CC(C)(C)c1cncc(S)c1 | CC(C)(C)c1c[nH+]cc(S)c1 | 226.7 |
| aminomethyl | CC(C)(C)c1cncc(CN)c1 | CC(C)(C)c1c[nH+]cc(CN)c1 | 233.7 |